**Conformers, computed (isolated molecules, atoms numbered as in the SMILES, hydrogens last, machine-learned potential, ±0.4 kJ/mol)**

C#C[C@@H]1[C@H](NO)CC[C@H]1C(=O)O:

conformer: shape | energy above the lowest (kJ/mol)
1: C3-C4-N5-O6 172°; C4-N5-O6-H17 128°; C8-C9-C10-O11 95°; C9-C10-O12-H23 177° | 0.0
2: C3-C4-N5-O6 57°; C4-N5-O6-H17 126°; C8-C9-C10-O11 5°; C9-C10-O12-H23 -179° | 4.0
3: C3-C4-N5-O6 58°; C4-N5-O6-H17 124°; C8-C9-C10-O11 103°; C9-C10-O12-H23 178° | 4.5
4: C3-C4-N5-O6 88°; C4-N5-O6-H17 -98°; C8-C9-C10-O11 90°; C9-C10-O12-H23 177° | 5.4

C#C[C@H]1[C@@H](C(=O)O)CC[C@H]1NO:

1: C3-C4-C5-O6 118°; C4-C5-O7-H16 178°; C9-C10-N11-O12 176°; C10-N11-O12-H23 127° | 0.0
2: C3-C4-C5-O6 -121°; C4-C5-O7-H16 -7°; C9-C10-N11-O12 -71°; C10-N11-O12-H23 128° | 1.8
3: C3-C4-C5-O6 -123°; C4-C5-O7-H16 -6°; C9-C10-N11-O12 -163°; C10-N11-O12-H23 -90° | 2.1
4: C3-C4-C5-O6 -32°; C4-C5-O7-H16 178°; C9-C10-N11-O12 177°; C10-N11-O12-H23 127° | 5.5
5: C3-C4-C5-O6 122°; C4-C5-O7-H16 179°; C9-C10-N11-O12 -55°; C10-N11-O12-H23 -127° | 5.9

C[C@@H]1O[C@@H](NN)[C@@H]2[C@@H]1CC[C@H]2NO:

1: O3-C4-N5-N6 -52°; C4-N5-N6-H20 -85°; C10-C11-N12-O13 -72°; C11-N12-O13-H30 126° | 0.0
2: O3-C4-N5-N6 -53°; C4-N5-N6-H20 -86°; C10-C11-N12-O13 166°; C11-N12-O13-H30 118° | 3.1
3: O3-C4-N5-N6 -162°; C4-N5-N6-H20 84°; C10-C11-N12-O13 72°; C11-N12-O13-H30 -127° | 3.4
4: O3-C4-N5-N6 -52°; C4-N5-N6-H20 31°; C10-C11-N12-O13 -57°; C11-N12-O13-H30 -123° | 4.5

C[C@@H]1O[C@@H](NN)[C@H]2[C@@H]1CC[C@@H]2NO:

1: O3-C4-N5-N6 -70°; C4-N5-N6-H20 81°; C10-C11-N12-O13 76°; C11-N12-O13-H30 -126° | 0.0
2: O3-C4-N5-N6 -59°; C4-N5-N6-H20 75°; C10-C11-N12-O13 -71°; C11-N12-O13-H30 125° | 2.0
3: O3-C4-N5-N6 -70°; C4-N5-N6-H20 80°; C10-C11-N12-O13 56°; C11-N12-O13-H30 125° | 2.6
4: O3-C4-N5-N6 -165°; C4-N5-N6-H20 32°; C10-C11-N12-O13 172°; C11-N12-O13-H30 130° | 3.9
5: O3-C4-N5-N6 51°; C4-N5-N6-H20 -31°; C10-C11-N12-O13 -53°; C11-N12-O13-H30 -128° | 5.0

C[C@@H]1O[C@@H](NN)[C@H]2[C@H]1CC[C@@H]2NO:

1: O3-C4-N5-N6 -57°; C4-N5-N6-H20 33°; C10-C11-N12-O13 172°; C11-N12-O13-H30 84° | 0.0
2: O3-C4-N5-N6 -55°; C4-N5-N6-H20 32°; C10-C11-N12-O13 76°; C11-N12-O13-H30 -127° | 6.5
3: O3-C4-N5-N6 56°; C4-N5-N6-H20 -80°; C10-C11-N12-O13 77°; C11-N12-O13-H30 -126° | 8.6
4: O3-C4-N5-N6 -65°; C4-N5-N6-H20 78°; C10-C11-N12-O13 76°; C11-N12-O13-H30 -127° | 9.8
5: O3-C4-N5-N6 -55°; C4-N5-N6-H20 33°; C10-C11-N12-O13 -55°; C11-N12-O13-H30 -119° | 13.2

C[C@@H]1O[C@H](NN)[C@@H]2[C@H]1CC[C@@H]2NO:

1: O3-C4-N5-N6 -51°; C4-N5-N6-H20 30°; C10-C11-N12-O13 174°; C11-N12-O13-H30 94° | 0.0
2: O3-C4-N5-N6 60°; C4-N5-N6-H20 85°; C10-C11-N12-O13 80°; C11-N12-O13-H30 -126° | 2.2
3: O3-C4-N5-N6 59°; C4-N5-N6-H20 -32°; C10-C11-N12-O13 -173°; C11-N12-O13-H30 67° | 4.0
4: O3-C4-N5-N6 -57°; C4-N5-N6-H20 77°; C10-C11-N12-O13 80°; C11-N12-O13-H30 -126° | 5.8
5: O3-C4-N5-N6 -59°; C4-N5-N6-H20 79°; C10-C11-N12-O13 -52°; C11-N12-O13-H30 -94° | 14.4